Tautomers, calculated (gas phase, 298.15 K, ±1.5 kJ/mol)

tautomer A	tautomer B	ΔH (A to B) (kJ/mol)	ΔG (A to B) (kJ/mol)
CCC(=O)CCC=O	CC=C(O)CCC=O	44	46
CCC(=O)CCC=O	CCC(O)=CCC=O	45	49
CCC(=O)CCC=O	CCC(=O)CC=CO	36	38
CCC(=O)CCC=O	CC=C(O)CC=CO	86	87